Computed enthalpies of isomers (isolated molecules, 298.15 K, ±0.6 kcal/mol):

C13H16

isomer: enthalpy above the lowest of these (kcal/mol)
C=CCCc1cccc(C2CC2)c1: 44.2
c1cc2c(c3c1CCCC3)CCC2: 0.0
C/C(=C/C1CC1)c1ccc(C)cc1: 38.8

C14H20N2

C(=N\c1ccccc1)/[C@@H]1CCCCCNC1: 21.6
c1ccc(CN[C@@H]2C[C@@H]3CNCC[C@@H]32)cc1: 26.7
c1cncc(C[C@@H]2C[C@H]3CCCC[C@@H]3N2)c1: 0.0